## Enthalpies of isomers (calculated, gas phase, 298.15 K)

### C5H7BrO (±0.17 kcal/mol)

{"isomer": "C=CCO/C=C/Br", "enthalpy_above_the_lowest_of_these_kcal_per_mol": 0.3}
{"isomer": "C=CCO/C=C\\Br", "enthalpy_above_the_lowest_of_these_kcal_per_mol": 0.0}

### C19H35N3S (±0.3 kcal/mol)

{"isomer": "C1C[C@@H](CN[C@@H]2CCNCN2)[C@@H]2CCS[C@@H]3CCCC[C@@H]3[C@H]2C1", "enthalpy_above_the_lowest_of_these_kcal_per_mol": 7.8}
{"isomer": "C1C[C@@H](CN[C@@H]2CCNCN2)[C@H]2CCS[C@H]3CCCC[C@H]3[C@H]2C1", "enthalpy_above_the_lowest_of_these_kcal_per_mol": 6.6}
{"isomer": "C1C[C@@H](CN[C@@H]2CCNCN2)[C@@H]2CCS[C@@H]3CCCC[C@H]3[C@H]2C1", "enthalpy_above_the_lowest_of_these_kcal_per_mol": 4.3}
{"isomer": "C1C[C@@H](CN[C@@H]2CCNCN2)[C@H]2CCS[C@@H]3CCCC[C@H]3[C@H]2C1", "enthalpy_above_the_lowest_of_these_kcal_per_mol": 0.0}

### C5H7NO (±0.17 kcal/mol)

{"isomer": "N#CCC/C=C\\O", "enthalpy_above_the_lowest_of_these_kcal_per_mol": 0.0}
{"isomer": "N#CCC/C=C/O", "enthalpy_above_the_lowest_of_these_kcal_per_mol": 0.1}

### C9H13F3O (±0.2 kcal/mol)

{"isomer": "CC[C@@H]1C[C@H](C(F)(F)F)CCC1=O", "enthalpy_above_the_lowest_of_these_kcal_per_mol": 0.0}
{"isomer": "CC[C@@H]1C[C@@H](C(F)(F)F)CCC1=O", "enthalpy_above_the_lowest_of_these_kcal_per_mol": 1.2}

### C5H7NOS2 (±0.4 kcal/mol)

{"isomer": "C[S@@](=O)c1ccc(N)s1", "enthalpy_above_the_lowest_of_these_kcal_per_mol": 10.4}
{"isomer": "C#CCSSCC(N)=O", "enthalpy_above_the_lowest_of_these_kcal_per_mol": 11.6}
{"isomer": "CSc1coc(SC)n1", "enthalpy_above_the_lowest_of_these_kcal_per_mol": 0.0}

### C10H9F3O3 (±0.7 kcal/mol)

{"isomer": "O=C(O)[C@@H](COC(F)(F)F)c1ccccc1", "enthalpy_above_the_lowest_of_these_kcal_per_mol": 0.0}
{"isomer": "O=C(OCC(F)(F)F)c1cccc(CO)c1", "enthalpy_above_the_lowest_of_these_kcal_per_mol": 10.6}
{"isomer": "CC(=O)Oc1cccc(OCC(F)(F)F)c1", "enthalpy_above_the_lowest_of_these_kcal_per_mol": 17.1}
{"isomer": "O=C(OCc1ccccc1)[C@@H](O)C(F)(F)F", "enthalpy_above_the_lowest_of_these_kcal_per_mol": 12.2}
{"isomer": "O=CCC(O)(O)c1ccc(C(F)(F)F)cc1", "enthalpy_above_the_lowest_of_these_kcal_per_mol": 12.4}
{"isomer": "O=C(OCCO)c1cccc(C(F)(F)F)c1", "enthalpy_above_the_lowest_of_these_kcal_per_mol": 9.2}
{"isomer": "COc1ccc([C@@H]2O[C@H]2OC(F)(F)F)cc1", "enthalpy_above_the_lowest_of_these_kcal_per_mol": 49.1}
{"isomer": "COC(=O)[C@@H](OC(F)(F)F)c1ccccc1", "enthalpy_above_the_lowest_of_these_kcal_per_mol": 13.7}